**Bonds broken and formed, computed (gas phase, 298.15 K, bond dissociation enthalpies in kcal/mol, ±0.5 kcal/mol)**

C=CC=C(O)CSC + Cl (hydrogen chloride) → CSCCl + C=CC=CO; broken C-C in C=CC=C(O)CSC 97.5, Cl-H in Cl (hydrogen chloride) 103.0; formed C-Cl in CSCCl 76.0, C-H in C=CC=CO 110.0; ΔH 200.5 - 186.0 = 14.5 kcal/mol

CC(=O)C(O)C(F)F + BrBr (bromine) → Br (hydrogen bromide) + O=C(CBr)C(O)C(F)F; broken H-C in CC(=O)C(O)C(F)F 96.3, Br-Br in BrBr (bromine) 46.0; formed H-Br in Br (hydrogen bromide) 87.2, C-Br in O=C(CBr)C(O)C(F)F 61.1; ΔH 142.3 - 148.3 = -6.0 kcal/mol

CNc1cnco1 + Br (hydrogen bromide) → CNBr + c1cocn1; broken N-C in CNc1cnco1 109.5, Br-H in Br (hydrogen bromide) 87.2; formed N-Br in CNBr 49.5, C-H in c1cocn1 121.5; ΔH 196.7 - 171.0 = 25.7 kcal/mol